Computed proton affinities (gas phase, 298.15 K, from a machine-learned potential, ±0.02 eV)

CN(C)C=Cc1ccc(Cl)cc1:

ion formed,atom,proton affinity (eV)
C[NH+](C)C=Cc1ccc(Cl)cc1,N,9.543

CN(C)C=Cc1ccco1:

ion formed,atom,proton affinity (eV)
C[NH+](C)C=Cc1ccco1,N,9.630

CN(C)CN(C)C=CC(=O)O:

ion formed,atom,proton affinity (eV)
CN(C=CC(=O)O)C[NH+](C)C,N,9.658
CN(C)CN(C)C=CC(O)=[OH+],O,9.576
CN(C)C[NH+](C)C=CC(=O)O,N,9.542

CN(C)CN(C)C=CC1CO1:

ion formed,atom,proton affinity (eV)
CN(C)C[NH+](C)C=CC1CO1,N,9.996
CN(C=CC1CO1)C[NH+](C)C,N,9.956

CN(C)CN(C)C=CCO:

ion formed,atom,proton affinity (eV)
CN(C)C[NH+](C)C=CCO,N,10.047
CN(C=CCO)C[NH+](C)C,N,9.953

CN(C=CC(=O)O)CC(C)(C)C:

ion formed,atom,proton affinity (eV)
CN(C=CC(O)=[OH+])CC(C)(C)C,O,9.615
C[NH+](C=CC(=O)O)CC(C)(C)C,N,9.156

CN(C=CC(=O)O)CCO:

ion formed,atom,proton affinity (eV)
CN(C=CC(O)=[OH+])CCO,O,9.533
C[NH+](C=CC(=O)O)CCO,N,9.529

CN(C=CC(F)(F)F)CCC(=O)O:

ion formed,atom,proton affinity (eV)
C[NH+](C=CC(F)(F)F)CCC(=O)O,N,9.380

CN(C=CC(F)F)CC(F)F:

ion formed,atom,proton affinity (eV)
C[NH+](C=CC(F)F)CC(F)F,N,8.939

CN(C=CC(F)F)COc1ccccc1:

ion formed,atom,proton affinity (eV)
C[NH+](C=CC(F)F)COc1ccccc1,N,9.232

CN(C=CC1CCC1)CCC(=O)O:

ion formed,atom,proton affinity (eV)
C[NH+](C=CC1CCC1)CCC(=O)O,N,9.989